**Conformers (calculated, gas phase, atoms numbered as in the SMILES, hydrogens last, ±0.4 kJ/mol)**

C[Si](C)(C)C(=O)[C@@]1(O)[C@@H](CCS(N)(=O)=O)C[C@H]1S:

{"conformer": "1", "shape": "C1-Si2-C5-O6 105°; Si2-C5-C7-O8 15°; C5-C7-O8-H28 113°; C7-C9-C10-C11 -53°; C9-C10-C11-S12 -64°; hydrogen bond O8-H···O14 1.87 Å", "relative_energy_kj_per_mol": 0.0}
{"conformer": "2", "shape": "C1-Si2-C5-O6 113°; Si2-C5-C7-O8 10°; C5-C7-O8-H28 104°; C7-C9-C10-C11 -57°; C9-C10-C11-S12 -68°", "relative_energy_kj_per_mol": 5.2}
{"conformer": "3", "shape": "C1-Si2-C5-O6 115°; Si2-C5-C7-O8 7°; C5-C7-O8-H28 175°; C7-C9-C10-C11 171°; C9-C10-C11-S12 63°", "relative_energy_kj_per_mol": 12.5}
{"conformer": "4", "shape": "C1-Si2-C5-O6 -125°; Si2-C5-C7-O8 10°; C5-C7-O8-H28 174°; C7-C9-C10-C11 -179°; C9-C10-C11-S12 80°", "relative_energy_kj_per_mol": 13.7}
{"conformer": "5", "shape": "C1-Si2-C5-O6 114°; Si2-C5-C7-O8 6°; C5-C7-O8-H28 175°; C7-C9-C10-C11 170°; C9-C10-C11-S12 67°", "relative_energy_kj_per_mol": 19.0}

C[Si](C)(C)C(=O)[C@@]1(O)[C@H](CCS(N)(=O)=O)C[C@@H]1S:

{"conformer": "1", "shape": "C1-Si2-C5-O6 87°; Si2-C5-C7-O8 167°; C5-C7-O8-H28 -3°; C7-C9-C10-C11 105°; C9-C10-C11-S12 -58°; hydrogen bond O8-H···O6 1.92 Å; hydrogen bond N13-H···O6 2.15 Å", "relative_energy_kj_per_mol": 0.0}
{"conformer": "2", "shape": "C1-Si2-C5-O6 40°; Si2-C5-C7-O8 36°; C5-C7-O8-H28 56°; C7-C9-C10-C11 76°; C9-C10-C11-S12 -105°; hydrogen bond O8-H···O14 1.84 Å", "relative_energy_kj_per_mol": 11.4}
{"conformer": "3", "shape": "C1-Si2-C5-O6 -36°; Si2-C5-C7-O8 175°; C5-C7-O8-H28 -3°; C7-C9-C10-C11 -169°; C9-C10-C11-S12 -60°; hydrogen bond O8-H···O6 1.92 Å", "relative_energy_kj_per_mol": 12.4}
{"conformer": "4", "shape": "C1-Si2-C5-O6 119°; Si2-C5-C7-O8 9°; C5-C7-O8-H28 -114°; C7-C9-C10-C11 64°; C9-C10-C11-S12 180°", "relative_energy_kj_per_mol": 14.0}
{"conformer": "5", "shape": "C1-Si2-C5-O6 132°; Si2-C5-C7-O8 -22°; C5-C7-O8-H28 -104°; C7-C9-C10-C11 -162°; C9-C10-C11-S12 -66°", "relative_energy_kj_per_mol": 17.6}

C[Si](C)(C)C(=O)[C@@]1(O)[C@H](CCS(N)(=O)=O)C[C@H]1S:

{"conformer": "1", "shape": "C1-Si2-C5-O6 83°; Si2-C5-C7-O8 44°; C5-C7-O8-H28 63°; C7-C9-C10-C11 76°; C9-C10-C11-S12 -111°; hydrogen bond O8-H···O15 1.83 Å", "relative_energy_kj_per_mol": 0.0}
{"conformer": "2", "shape": "C1-Si2-C5-O6 -156°; Si2-C5-C7-O8 45°; C5-C7-O8-H28 63°; C7-C9-C10-C11 75°; C9-C10-C11-S12 -112°; hydrogen bond O8-H···O15 1.83 Å", "relative_energy_kj_per_mol": 4.0}
{"conformer": "3", "shape": "C1-Si2-C5-O6 -42°; Si2-C5-C7-O8 48°; C5-C7-O8-H28 65°; C7-C9-C10-C11 75°; C9-C10-C11-S12 -113°; hydrogen bond O8-H···O14 1.83 Å", "relative_energy_kj_per_mol": 4.0}
{"conformer": "4", "shape": "C1-Si2-C5-O6 95°; Si2-C5-C7-O8 24°; C5-C7-O8-H28 67°; C7-C9-C10-C11 105°; C9-C10-C11-S12 -79°; hydrogen bond O8-H···O15 1.95 Å", "relative_energy_kj_per_mol": 8.8}
{"conformer": "5", "shape": "C1-Si2-C5-O6 128°; Si2-C5-C7-O8 -28°; C5-C7-O8-H28 -80°; C7-C9-C10-C11 165°; C9-C10-C11-S12 62°", "relative_energy_kj_per_mol": 19.3}

C[Si](C)(C)C(=O)[C@@]12CNC[C@H]1CCCCN2:

{"conformer": "1", "shape": "C1-Si2-C5-O6 172°; Si2-C5-C7-C8 87°", "relative_energy_kj_per_mol": 0.0}
{"conformer": "2", "shape": "C1-Si2-C5-O6 173°; Si2-C5-C7-C8 86°", "relative_energy_kj_per_mol": 2.8}
{"conformer": "3", "shape": "C1-Si2-C5-O6 33°; Si2-C5-C7-C8 -53°; hydrogen bond N16-H···O6 2.12 Å", "relative_energy_kj_per_mol": 5.5}
{"conformer": "4", "shape": "C1-Si2-C5-O6 11°; Si2-C5-C7-C8 86°", "relative_energy_kj_per_mol": 7.6}

C[Si](C)(C)C(=O)[C@@H]1CC[C@@H]2[C@H](N)[C@@H](B(O)O)[C@@H]2[C@H]1O:

{"conformer": "1", "shape": "C1-Si2-C5-O6 60°; Si2-C5-C7-C8 -143°; C10-C11-N12-H36 -65°; C11-C13-B14-O15 144°; C13-B14-O15-H39 -2°; hydrogen bond O15-H···O19 2.22 Å", "relative_energy_kj_per_mol": 0.0}
{"conformer": "2", "shape": "C1-Si2-C5-O6 67°; Si2-C5-C7-C8 63°; C10-C11-N12-H36 -66°; C11-C13-B14-O15 -32°; C13-B14-O15-H39 -180°; hydrogen bond O16-H···O19 2.29 Å", "relative_energy_kj_per_mol": 1.8}
{"conformer": "3", "shape": "C1-Si2-C5-O6 -60°; Si2-C5-C7-C8 78°; C10-C11-N12-H36 73°; C11-C13-B14-O15 -160°; C13-B14-O15-H39 8°", "relative_energy_kj_per_mol": 20.9}
{"conformer": "4", "shape": "C1-Si2-C5-O6 -55°; Si2-C5-C7-C8 -151°; C10-C11-N12-H36 70°; C11-C13-B14-O15 -170°; C13-B14-O15-H39 -176°", "relative_energy_kj_per_mol": 22.9}

C[Si](C)(C)C(=O)c1cc([C@@H](C2CCCC2)S(C)(=O)=O)ncn1:

{"conformer": "1", "shape": "C1-Si2-C5-O6 4°; Si2-C5-C7-C8 174°; C8-C9-C10-C11 130°; C9-C10-C11-C12 -177°; C9-C10-S16-C17 -79°", "relative_energy_kj_per_mol": 0.0}
{"conformer": "2", "shape": "C1-Si2-C5-O6 123°; Si2-C5-C7-C8 175°; C8-C9-C10-C11 127°; C9-C10-C11-C12 -59°; C9-C10-S16-C17 -79°", "relative_energy_kj_per_mol": 0.0}
{"conformer": "3", "shape": "C1-Si2-C5-O6 123°; Si2-C5-C7-C8 174°; C8-C9-C10-C11 126°; C9-C10-C11-C12 -65°; C9-C10-S16-C17 -82°", "relative_energy_kj_per_mol": 2.9}
{"conformer": "4", "shape": "C1-Si2-C5-O6 118°; Si2-C5-C7-C8 -180°; C8-C9-C10-C11 127°; C9-C10-C11-C12 -175°; C9-C10-S16-C17 37°", "relative_energy_kj_per_mol": 9.0}